Conformers, computed (gas phase, atoms numbered as in the SMILES, hydrogens last, from a machine-learned potential, ±0.4 kJ/mol)

**C1CC[C@]2(CCCC3CCNCC3)CCCC[C@@H]2C1**

| conformer | shape | energy above the lowest (kJ/mol) |
| --- | --- | --- |
| 1 | C3-C4-C5-C6 -46°; C4-C5-C6-C7 -171°; C5-C6-C7-C8 -176°; C6-C7-C8-C9 -63° | 0.00 |
| 2 | C3-C4-C5-C6 -174°; C4-C5-C6-C7 -178°; C5-C6-C7-C8 -174°; C6-C7-C8-C9 -61° | 2.18 |
| 3 | C3-C4-C5-C6 -39°; C4-C5-C6-C7 -68°; C5-C6-C7-C8 -58°; C6-C7-C8-C9 -61° | 8.83 |
| 4 | C3-C4-C5-C6 -60°; C4-C5-C6-C7 171°; C5-C6-C7-C8 60°; C6-C7-C8-C9 -179° | 9.69 |
| 5 | C3-C4-C5-C6 -65°; C4-C5-C6-C7 179°; C5-C6-C7-C8 178°; C6-C7-C8-C9 -174° | 12.54 |

**CN(C)[C@@H]1SCCN1P(C)C**

| conformer | shape | energy above the lowest (kJ/mol) |
| --- | --- | --- |
| 1 | C1-N2-C4-S5 -68°; C7-N8-P9-C10 121° | 0.00 |
| 2 | C1-N2-C4-S5 62°; C7-N8-P9-C10 -52° | 5.03 |
| 3 | C1-N2-C4-S5 -61°; C7-N8-P9-C10 36° | 5.17 |
| 4 | C1-N2-C4-S5 -165°; C7-N8-P9-C10 -63° | 5.81 |
| 5 | C1-N2-C4-S5 -67°; C7-N8-P9-C10 -158° | 11.97 |

**C=Cc1nnc(N)c(N)c1OC**

| conformer | shape | energy above the lowest (kJ/mol) |
| --- | --- | --- |
| 1 | C1-C2-C3-N4 -7°; N5-C6-N7-H16 8°; C6-C8-N9-H18 -36°; C8-C10-O11-C12 96° | 0.00 |
| 2 | C1-C2-C3-N4 166°; N5-C6-N7-H16 135°; C6-C8-N9-H18 -165°; C8-C10-O11-C12 98° | 1.10 |
| 3 | C1-C2-C3-N4 15°; N5-C6-N7-H16 10°; C6-C8-N9-H18 -171°; C8-C10-O11-C12 -103° | 2.29 |
| 4 | C1-C2-C3-N4 165°; N5-C6-N7-H16 -10°; C6-C8-N9-H18 40°; C8-C10-O11-C12 102° | 3.15 |

**CCO[C@@H]1C[C@@H](F)CC[C@H]1S(=O)(=O)NCC(=O)c1ccccc1**

| conformer | shape | energy above the lowest (kJ/mol) |
| --- | --- | --- |
| 1 | C1-C2-O3-C4 -180°; C2-O3-C4-C5 -152°; C9-C10-S11-O12 58°; C10-S11-N14-C15 109°; S11-N14-C15-C16 141°; O3 on C4 axial; F7 on C6 equatorial; S11 on C10 axial; hydrogen bond N14-H···O17 2.09 Å | 0.00 |
| 2 | C1-C2-O3-C4 -176°; C2-O3-C4-C5 -113°; C9-C10-S11-O12 69°; C10-S11-N14-C15 78°; S11-N14-C15-C16 157°; O3 on C4 equatorial; F7 on C6 axial; S11 on C10 equatorial | 0.41 |
| 3 | C1-C2-O3-C4 -83°; C2-O3-C4-C5 -90°; C9-C10-S11-O12 -53°; C10-S11-N14-C15 92°; S11-N14-C15-C16 142°; O3 on C4 axial; F7 on C6 equatorial; S11 on C10 axial | 3.66 |
| 4 | C1-C2-O3-C4 -83°; C2-O3-C4-C5 -90°; C9-C10-S11-O12 -168°; C10-S11-N14-C15 107°; S11-N14-C15-C16 139°; O3 on C4 axial; F7 on C6 equatorial; S11 on C10 axial; hydrogen bond N14-H···O17 2.09 Å | 4.56 |
| 5 | C1-C2-O3-C4 -177°; C2-O3-C4-C5 -80°; C9-C10-S11-O12 -60°; C10-S11-N14-C15 -107°; S11-N14-C15-C16 -144°; O3 on C4 axial; F7 on C6 equatorial; S11 on C10 axial; hydrogen bond N14-H···O17 2.08 Å | 5.87 |

**CCO[C@@H]1C[C@H](F)CC[C@H]1S(=O)(=O)NCC(=O)c1ccccc1**

| conformer | shape | energy above the lowest (kJ/mol) |
| --- | --- | --- |
| 1 | C1-C2-O3-C4 -171°; C2-O3-C4-C5 -77°; C9-C10-S11-O12 82°; C10-S11-N14-C15 76°; S11-N14-C15-C16 -154°; O3 on C4 equatorial; F7 on C6 equatorial; S11 on C10 equatorial; hydrogen bond N14-H···O3 2.21 Å | 0.00 |
| 2 | C1-C2-O3-C4 167°; C2-O3-C4-C5 -81°; C9-C10-S11-O12 -70°; C10-S11-N14-C15 66°; S11-N14-C15-C16 -158° | 14.50 |
| 3 | C1-C2-O3-C4 -173°; C2-O3-C4-C5 -126°; C9-C10-S11-O12 -165°; C10-S11-N14-C15 105°; S11-N14-C15-C16 137°; O3 on C4 equatorial; F7 on C6 equatorial; S11 on C10 equatorial; hydrogen bond N14-H···O17 2.08 Å | 15.27 |
| 4 | C1-C2-O3-C4 -174°; C2-O3-C4-C5 -125°; C9-C10-S11-O12 -171°; C10-S11-N14-C15 -105°; S11-N14-C15-C16 -147°; O3 on C4 equatorial; F7 on C6 equatorial; S11 on C10 equatorial | 16.16 |
| 5 | C1-C2-O3-C4 83°; C2-O3-C4-C5 -150°; C9-C10-S11-O12 -56°; C10-S11-N14-C15 -109°; S11-N14-C15-C16 -139°; O3 on C4 axial; F7 on C6 axial; S11 on C10 axial; hydrogen bond N14-H···O17 2.09 Å | 21.94 |

**C[S@@](=O)/C=C\O**

| conformer | shape | energy above the lowest (kJ/mol) |
| --- | --- | --- |
| 1 | C1-S2-C4-C5 -100°; C4-C5-O6-H12 -7°; hydrogen bond O6-H···O3 1.71 Å | 0.00 |
| 2 | C1-S2-C4-C5 127°; C4-C5-O6-H12 2° | 26.45 |

12
C[S@@](=O)/C=C\O conformer 1, 0.00 kJ/mol
C -1.27 -0.47 1.23
S 0.24 0.49 1.12
O 1.36 -0.51 1.18
C 0.11 1.00 -0.55
C 0.78 0.38 -1.54
O 1.56 -0.69 -1.43
H -2.12 0.19 1.05
H -1.32 -0.89 2.23
H -1.23 -1.26 0.48
H -0.47 1.89 -0.75
H 0.73 0.76 -2.55
H 1.65 -0.89 -0.47

12
C[S@@](=O)/C=C\O conformer 2, 26.45 kJ/mol
C 0.66 -1.75 0.17
S 1.03 -0.03 -0.17
O 1.80 -0.01 -1.44
C -0.62 0.48 -0.49
C -1.14 1.53 0.16
O -0.56 2.25 1.14
H 1.60 -2.25 0.37
H 0.00 -1.82 1.03
H 0.19 -2.18 -0.71
H -1.16 -0.01 -1.29
H -2.13 1.89 -0.06
H 0.33 1.90 1.29